# Conformers of C=C(O)CO/C=C/C1CCC1, computed (isolated molecules, atoms numbered as in the SMILES, hydrogens last, from a machine-learned potential, ±0.4 kJ/mol)

conformer	shape	energy above the lowest (kJ/mol)
1	C1-C2-O3-H14 162°; C1-C2-C4-O5 -140°; C2-C4-O5-C6 -174°; C4-O5-C6-C7 -3°; C6-C7-C8-C9 -129°	0.00
2	C1-C2-O3-H14 -169°; C1-C2-C4-O5 147°; C2-C4-O5-C6 -77°; C4-O5-C6-C7 5°; C6-C7-C8-C9 -125°	0.30
3	C1-C2-O3-H14 165°; C1-C2-C4-O5 -140°; C2-C4-O5-C6 72°; C4-O5-C6-C7 175°; C6-C7-C8-C9 -128°	4.55
4	C1-C2-O3-H14 -165°; C1-C2-C4-O5 140°; C2-C4-O5-C6 -73°; C4-O5-C6-C7 -177°; C6-C7-C8-C9 -131°	9.81
5	C1-C2-O3-H14 -168°; C1-C2-C4-O5 147°; C2-C4-O5-C6 -77°; C4-O5-C6-C7 6°; C6-C7-C8-C9 48°	10.84